Distorted molecules, calculated positions (Å) and forces (meV/Å, ±9). Atoms in the order of the SMILES, hydrogens last

COC(=O)c1ccc(C(F)(F)F)o1:

Energy above the relaxed shape: 247 meV

atom x y z Fx Fy Fz
C1 1.214 -3.077 -1.356 -317 1247 10
O2 0.551 -1.932 -0.726 465 59 -459
C3 1.218 -0.759 -0.864 1652 -2176 -836
O4 2.301 -0.684 -1.428 -1128 382 496
C5 0.552 0.330 -0.223 -611 829 419
C6 0.878 1.655 -0.108 2451 -1098 -1338
C7 -0.131 2.263 0.581 -1505 2181 1410
C8 -1.031 1.284 0.864 -506 300 157
C9 -2.346 1.355 1.550 -309 -438 1035
F10 -2.371 0.551 2.651 119 743 -584
F11 -3.353 0.927 0.787 189 439 -11
F12 -2.586 2.625 1.950 45 -951 -341
O13 -0.643 0.093 0.390 84 174 -165
H14 0.575 -3.903 -1.172 -669 -535 16
H15 2.155 -3.262 -0.894 743 66 375
H16 1.370 -2.897 -2.416 -134 45 31
H17 1.817 2.080 -0.463 -514 -146 51
H18 -0.197 3.331 0.870 -54 -1118 -268

C[Si](C)(C)O/C=C\[SiH3]:

Energy above the relaxed shape: 8224 meV

atom x y z Fx Fy Fz
C1 2.447 -0.083 -0.008 1978 -2572 2394
Si2 0.782 -0.413 -0.684 -858 -3242 -1918
C3 0.536 -2.450 -1.134 -22863 14627 19045
C4 0.487 0.605 -2.238 -1024 -14805 -3015
O5 -0.503 -0.240 0.396 782 4289 949
C6 -0.528 1.204 0.820 -1561 1542 -902
C7 -1.606 1.678 1.624 5891 1644 -3118
Si8 -2.633 0.454 2.145 -5040 -4074 1853
H9 2.643 -0.715 1.082 -590 1764 -3088
H10 3.276 -0.419 -0.716 -1198 202 812
H11 2.657 0.942 0.193 47 855 315
H12 0.562 -2.785 -0.085 241 -347 -369
H13 1.096 -2.743 -1.570 21129 -11647 -17423
H14 -0.579 -2.510 -1.368 1797 -209 -401
H15 1.326 0.225 -3.155 -2510 640 2635
H16 -0.548 0.430 -2.627 935 -5 189
H17 0.655 1.458 -2.219 2549 14115 719
H18 0.171 2.050 0.195 -1566 -2840 1829
H19 -1.665 2.736 1.943 293 -827 -555
H20 -3.654 -0.173 1.211 658 591 -218
H21 -2.248 -0.753 2.848 1127 -401 52
H22 -3.541 0.910 3.198 -217 700 215

CC/C=C/C=N/Oc1ccccc1:

Energy above the relaxed shape: 703 meV

atom x y z Fx Fy Fz
C1 0.414 1.594 4.523 17 -4 26
C2 -1.078 1.543 4.239 9 -31 36
C3 -1.447 1.069 2.870 13 -4 -26
C4 -0.590 0.702 1.908 8 7 19
C5 -1.048 0.254 0.611 -32 -11 -5
N6 -0.189 -0.095 -0.273 24 6 -4
O7 -0.857 -0.489 -1.437 46 -34 -79
C8 -0.002 -0.874 -2.445 -51 44 81
C9 -0.634 -1.273 -3.618 411 -45 -76
C10 0.130 -1.681 -4.701 2153 -448 -1111
C11 1.591 -1.728 -4.722 -6277 3381 9000
C12 2.134 -1.287 -3.441 202 -837 -2333
C13 1.383 -0.874 -2.342 -102 -161 -435
H14 0.924 2.267 3.835 2 2 -3
H15 0.869 0.608 4.427 -10 11 -3
H16 0.597 1.949 5.536 -10 -8 -25
H17 -1.573 0.895 4.969 10 15 -17
H18 -1.517 2.532 4.388 -12 19 0
H19 -2.509 1.023 2.651 -12 -1 -3
H20 0.481 0.724 2.060 -5 -2 5
H21 -2.113 0.213 0.393 11 3 4
H22 -1.715 -1.260 -3.665 52 -20 -54
H23 -0.363 -1.990 -5.611 -255 8 9
H24 2.114 -2.008 -5.463 3664 -1960 -5206
H25 3.212 -1.290 -3.366 91 80 228
H26 1.857 -0.562 -1.427 53 -10 -33

CC(=O)OC(=O)CC=O:

Energy above the relaxed shape: 204 meV

atom x y z Fx Fy Fz
C1 0.718 0.735 2.216 -906 -539 -615
C2 0.246 -0.243 1.168 1379 -81 673
O3 0.905 -1.181 0.783 -866 481 -29
O4 -0.998 0.093 0.751 -430 -419 -431
C5 -1.500 -0.365 -0.463 830 576 -221
O6 -2.677 -0.364 -0.622 -111 -167 30
C7 -0.486 -0.690 -1.566 -1385 -1549 860
C8 0.567 0.299 -1.853 -93 -2645 -2064
O9 0.794 1.233 -1.200 879 3457 2266
H10 1.634 0.378 2.620 666 -103 308
H11 -0.041 0.838 2.977 -143 26 238
H12 0.822 1.685 1.726 202 474 -143
H13 -0.053 -1.682 -1.310 8 659 -315
H14 -1.111 -0.828 -2.437 -22 -84 -429
H15 1.155 0.083 -2.762 -11 -83 -127

FC(F)(F)/C=N/Cc1ccco1:

Energy above the relaxed shape: 3757 meV

atom x y z Fx Fy Fz
F1 2.748 0.291 2.562 0 2 3
C2 2.851 -0.596 1.563 -8 -3 0
F3 2.491 -1.780 2.021 -4 -3 -1
F4 4.147 -0.655 1.224 -4 4 -3
C5 2.037 -0.134 0.382 -5 -39 -4
N6 1.113 -0.857 -0.078 23 12 -1
C7 0.369 -0.309 -1.210 168 137 70
C8 -1.001 0.072 -0.786 2329 -56 -221
C9 -2.237 -0.404 -1.077 6094 -4165 -3839
C10 -2.841 0.433 -0.351 -21414 -4298 -1863
C11 -2.412 1.311 0.331 5971 7659 5788
O12 -1.089 1.124 0.074 3688 511 119
H13 2.322 0.846 -0.007 3 10 -8
H14 0.878 0.559 -1.645 9 -29 -4
H15 0.289 -1.085 -1.967 -8 -12 -3
H16 -2.460 -1.234 -1.723 -381 202 187
H17 -4.234 0.332 -0.327 3888 303 -48
H18 -2.649 2.111 1.007 -345 -238 -172

CC(C)[C@H]1C(=O)NC(=O)[C@H]1[N+](=O)[O-]:

Energy above the relaxed shape: 620 meV

atom x y z Fx Fy Fz
C1 0.471 -0.129 -2.411 2028 -487 1312
C2 -0.359 0.077 -1.127 998 2211 -1850
C3 -1.662 -0.633 -1.283 -971 582 1337
C4 0.435 -0.339 0.060 -554 -110 2487
C5 1.715 0.384 0.459 2385 918 -3352
O6 2.543 0.840 -0.352 -1698 -768 2118
N7 1.906 0.324 1.815 -3904 -1632 -1888
C8 0.783 -0.132 2.484 19 1065 -1573
O9 0.661 -0.258 3.647 -160 -493 1931
C10 -0.334 -0.291 1.431 1144 -837 -766
N11 -1.208 0.875 1.519 1231 2981 111
O12 -2.343 0.745 1.850 -1870 -999 393
O13 -0.705 2.006 1.319 258 -1474 -144
H14 1.459 0.386 -2.383 -883 -165 164
H15 0.738 -1.187 -2.538 -294 16 29
H16 -0.033 0.188 -3.270 -976 486 -1217
H17 -0.535 1.185 -1.081 39 -859 203
H18 -2.337 -0.422 -0.422 307 -284 -600
H19 -2.167 -0.278 -2.172 -47 -160 -190
H20 -1.483 -1.686 -1.323 -123 -819 -226
H21 0.715 -1.385 -0.045 159 -249 -90
H22 2.683 0.631 2.242 3246 1280 1769
H23 -0.924 -1.161 1.649 -332 -204 42